Computed geometry (isolated molecules, Å, at the energy minimum)

CC(C)CC(=O)NCC#N, C7H12N2O:

22
CC(C)CC(=O)NCC#N C7H12N2O
H 0.341 -2.252 0.174
H 1.127 1.263 1.255
H 2.281 1.577 -0.037
H -0.009 -1.036 1.406
H 1.675 -0.617 -1.087
H 2.522 -0.845 1.840
H 2.787 -2.076 0.603
N -2.305 3.021 -1.264
C -2.615 1.937 -1.008
C 0.213 -1.183 0.346
O -0.959 -0.900 -1.722
H -3.147 -0.015 -1.540
C 1.502 -0.442 -0.024
H 0.563 1.488 -0.407
C -2.989 0.562 -0.632
C 1.355 1.057 0.206
H -3.917 0.594 -0.066
H -1.805 0.208 1.081
H 3.603 -0.515 0.488
N -1.961 -0.095 0.136
C -0.934 -0.727 -0.519
C 2.672 -1.005 0.771

Rotational constants (GHz): 2.309, 0.740, 0.636

CC(C)CC(=O)NCCN, C7H16N2O:

26
CC(C)CC(=O)NCCN C7H16N2O
C 2.609 -1.813 -0.465
H 2.566 -0.577 -2.221
C -3.094 1.650 0.910
H -1.099 2.435 0.989
H -1.377 0.867 2.909
C -1.584 1.469 0.838
H 1.906 -3.742 -0.481
H -1.624 -0.001 -0.744
H -0.014 0.401 1.893
N 0.841 -0.270 -1.077
C -1.176 0.977 -0.550
H -3.443 2.359 0.159
H -1.549 1.670 -1.307
C -1.099 0.509 1.918
N 1.832 -2.909 -1.048
H 0.237 -1.067 -1.176
H -3.604 0.700 0.739
H -3.396 2.017 1.890
H 2.197 -3.147 -1.962
H 2.773 0.330 -0.724
O 1.027 1.905 -0.475
H 2.332 -1.727 0.586
H 3.692 -1.967 -0.514
C 2.260 -0.518 -1.172
H -1.544 -0.479 1.781
C 0.330 0.926 -0.696

Rotational constants (GHz): 2.353, 0.604, 0.549

CC(C)CC(=O)NCOc1ccccc1, C12H17NO2:

32
CC(C)CC(=O)NCOc1ccccc1 C12H17NO2
C -1.168 -1.531 -0.462
C 1.697 0.492 1.178
H 1.940 0.654 0.138
O 0.320 2.505 1.355
C 0.441 2.740 -0.032
H -0.472 -0.956 0.149
H -2.893 -1.897 -2.609
C 0.546 1.110 3.211
H -2.044 0.483 -2.106
C -1.043 0.124 -2.358
C 0.025 0.974 -1.711
C 0.866 1.360 1.877
H -1.772 -3.252 -2.507
N -0.422 1.893 -0.805
H -2.183 -1.213 -0.212
C -0.907 -1.347 -1.952
H -0.103 1.802 3.728
H 2.851 -1.303 1.286
H 0.813 -0.193 4.883
H -1.408 1.940 -0.621
C -1.858 -2.201 -2.779
C 1.899 -0.886 3.161
H 0.151 3.780 -0.147
H -1.070 -2.579 -0.181
O 1.207 0.834 -1.976
C 2.208 -0.628 1.834
H 1.456 2.593 -0.395
H 0.121 -1.645 -2.170
H 2.300 -1.758 3.656
C 1.063 -0.007 3.848
H -1.651 -2.108 -3.845
H -0.913 0.219 -3.437

Rotational constants (GHz): 0.885, 0.391, 0.319